Computed acidities (gas phase, 298.15 K, ±0.02 eV)

COC(O)(CS)NC(C)=O:

ion formed	atom	deprotonation enthalpy (eV)
COC(O)(C[S-])NC(C)=O	S	14.755
COC(O)(CS)[N-]C(C)=O	N	14.932
COC([O-])(CS)NC(C)=O	O	15.013
[CH2-]C(=O)NC(O)(CS)OC	C	15.653

COC(O)(CSC)C(C)C:

ion formed	atom	deprotonation enthalpy (eV)
COC([O-])(CSC)C(C)C	O	15.408

COC(O)(CSC)S(C)(=O)=O:

ion formed	atom	deprotonation enthalpy (eV)
[CH2-]S(=O)(=O)C(O)(CSC)OC	C	15.528

COC(O)(C[N+](=O)[O-])N(C)C:

ion formed	atom	deprotonation enthalpy (eV)
COC(O)([CH-][N+](=O)[O-])N(C)C	C	14.855
COC([O-])(C[N+](=O)[O-])N(C)C	O	15.064

COC(O)(C[N+](=O)[O-])c1ccc(C(F)(F)F)cc1:

ion formed	atom	deprotonation enthalpy (eV)
COC(O)([CH-][N+](=O)[O-])c1ccc(C(F)(F)F)cc1	C	14.654
COC([O-])(C[N+](=O)[O-])c1ccc(C(F)(F)F)cc1	O	14.759

COC(O)(C[SiH3])c1ccco1:

ion formed	atom	deprotonation enthalpy (eV)
COC([O-])(C[SiH3])c1ccco1	O	15.280